Enthalpies of isomers of C16H27N3O2S, computed (gas phase, 298.15 K, ±0.3 kcal/mol)

isomer                                                    enthalpy above the lowest of these (kcal/mol)
O=C(O[C@@]12CCCC[C@@H]1CCCN2)[C@@H]1CN[C@H]2CNCS[C@@H]21  5.9
O=C(O[C@@]12CCCC[C@@H]1CCCN2)[C@H]1CN[C@@H]2CNCS[C@@H]12  4.7
O=C(O[C@@]12CCCC[C@@H]1CCCN2)[C@@H]1CN[C@@H]2CNCS[C@H]21  4.7
O=C(O[C@@]12CCCC[C@@H]1CCCN2)[C@@H]1CN[C@H]2CNCS[C@H]21   0.0